## Proton affinities, computed (gas phase, 298.15 K, machine-learned potential, ±0.5 kcal/mol)

### CSC1CCN(C2CC2)C(=O)C1

| ion formed | atom | proton affinity (kcal/mol) |
| --- | --- | --- |
| CSC1CCN(C2CC2)C(=[OH+])C1 | O | 223.0 |
| C[SH+]C1CCN(C2CC2)C(=O)C1 | S | 201.2 |

### CSC1CCN(C=O)C(=O)C1

| ion formed | atom | proton affinity (kcal/mol) |
| --- | --- | --- |
| CSC1CCN(C=[OH+])C(=O)C1 | O | 207.8 |
| CSC1CCN(C=O)C(=[OH+])C1 | O | 207.8 |
| C[SH+]C1CCN(C=O)C(=O)C1 | S | 194.4 |